## Heats of reaction (calculated, isolated molecules, 298.15 K, ±4 kJ/mol)

| reaction | type | reaction enthalpy (kJ/mol) | Gibbs energy of reaction (kJ/mol) |
| --- | --- | --- | --- |
| CC(=O)CC=Cc1cccc(C(C)C)c1 + ClCl (chlorine) -> CC(=O)C(Cl)C=Cc1cccc(C(C)C)c1 + Cl (hydrogen chloride) | chlorination of a saturated carbon | -116.6 | -114.3 |
| CC(=O)CC=Cc1cccc(C(C)C)c1 + O[N+](=O)[O-] (nitric acid) -> CC(=O)CC=Cc1cc(C(C)C)cc([N+](=O)[O-])c1 + O (water) | nitration of the aromatic ring with nitric acid | -132.0 | -125.9 |
| CC(=O)CC=Cc1cccc(C(C)C)c1 + ClCl (chlorine) -> CC(=O)CC=Cc1cccc(C(C)(C)Cl)c1 + Cl (hydrogen chloride) | chlorination of a saturated carbon | -130.1 | -124.5 |
| CC(=O)CC=Cc1cccc(C(C)C)c1 + O[N+](=O)[O-] (nitric acid) -> CC(=O)CC=Cc1ccc([N+](=O)[O-])c(C(C)C)c1 + O (water) | nitration of the aromatic ring with nitric acid | -117.8 | -111.0 |
| CC(=O)CC=Cc1cccc(C(F)(F)F)c1 + C (methane) -> C=Cc1cccc(C(F)(F)F)c1 + CCC(C)=O (2-butanone) | exchange of groups with methane | 18.2 | 6.4 |
| CC(=O)CC=Cc1cccc(C(F)(F)F)c1 + C#N (hydrogen cyanide) -> CC(O)(C#N)CC=Cc1cccc(C(F)(F)F)c1 | addition of hydrogen cyanide to the carbonyl group | -51.9 | -0.4 |
| CC(=O)CC=Cc1cccc(C(F)(F)F)c1 + Cl (hydrogen chloride) -> CC(=O)CCC(Cl)c1cccc(C(F)(F)F)c1 | addition of hydrogen chloride to the C=C bond | -58.1 | -10.2 |
| CC(=O)CC=Cc1cccc(C(F)(F)F)c1 + O[N+](=O)[O-] (nitric acid) -> CC(=O)CC=Cc1cc(C(F)(F)F)ccc1[N+](=O)[O-] + O (water) | nitration of the aromatic ring with nitric acid | -106.3 | -100.2 |
| CC(=O)CC=Cc1cccc(C=O)c1 + C (methane) -> C=CCC(C)=O + Cc1cccc(C=O)c1 | exchange of groups with methane | 30.8 | 17.9 |
| CC(=O)CC=Cc1cccc(C=O)c1 + O (water) -> CC(O)(O)CC=Cc1cccc(C=O)c1 | hydration of the carbonyl group | -30.2 | 21.8 |
| CC(=O)CC=Cc1cccc(C=O)c1 + O (water) -> CC(=O)CC(O)Cc1cccc(C=O)c1 | addition of water to the C=C bond | -48.6 | 5.2 |
| CC(=O)CC=Cc1cccc(C=O)c1 + O[N+](=O)[O-] (nitric acid) -> CC(=O)CC=Cc1cc(C=O)ccc1[N+](=O)[O-] + O (water) | nitration of the aromatic ring with nitric acid | -109.3 | -102.9 |
| CC(=O)CC=Cc1cccc(Cl)c1 + BrBr (bromine) -> CC(=O)CC(Br)C(Br)c1cccc(Cl)c1 | addition of bromine to the C=C bond | -108.7 | -56.5 |
| CC(=O)CC=Cc1cccc(Cl)c1 + ClCl (chlorine) -> O=C(CCl)CC=Cc1cccc(Cl)c1 + Cl (hydrogen chloride) | chlorination of a saturated carbon | -104.0 | -99.2 |
| CC(=O)CC=Cc1cccc(Cl)c1 + Br (hydrogen bromide) -> CC(=O)CC(Br)Cc1cccc(Cl)c1 | addition of hydrogen bromide to the C=C bond | -69.5 | -19.3 |
| CC(=O)CC=Cc1cccc(Cl)c1 + Cl (hydrogen chloride) -> CC(=O)CC(Cl)Cc1cccc(Cl)c1 | addition of hydrogen chloride to the C=C bond | -58.9 | -11.3 |
| CC(=O)CC=Cc1cccc(N(C)C)c1 + O[N+](=O)[O-] (nitric acid) -> CC(=O)CC=Cc1cc(N(C)C)ccc1[N+](=O)[O-] + O (water) | nitration of the aromatic ring with nitric acid | -126.8 | -121.0 |
| CC(=O)CC=Cc1cccc(N(C)C)c1 + C#N (hydrogen cyanide) -> CN(C)c1cccc(C=CCC(C)(O)C#N)c1 | addition of hydrogen cyanide to the carbonyl group | -48.9 | 1.1 |
| CC(=O)CC=Cc1cccc(N(C)C)c1 + CO (methanol) -> COC(C)(O)CC=Cc1cccc(N(C)C)c1 | addition of methanol to the carbonyl group | -38.7 | 19.3 |
| CC(=O)CC=Cc1cccc(N(C)C)c1 + O[N+](=O)[O-] (nitric acid) -> CC(=O)CC=Cc1ccc([N+](=O)[O-])c(N(C)C)c1 + O (water) | nitration of the aromatic ring with nitric acid | -103.5 | -95.9 |
| CC(=O)NCC=Cc1cccc(Br)c1 + ClCl (chlorine) -> O=C(CCl)NCC=Cc1cccc(Br)c1 + Cl (hydrogen chloride) | chlorination of a saturated carbon | -112.3 | -106.0 |
| CC(=O)NCC=Cc1cccc(Br)c1 + O (water) -> CC(=O)NCCC(O)c1cccc(Br)c1 | addition of water to the C=C bond | -39.0 | 10.2 |
| CC(=O)NCC=Cc1cccc(Br)c1 + Br (hydrogen bromide) -> CC(=O)NCCC(Br)c1cccc(Br)c1 | addition of hydrogen bromide to the C=C bond | -66.0 | -17.5 |
| CC(=O)NCC=Cc1cccc(C#N)c1 + ClCl (chlorine) -> CC(=O)NCC=Cc1cc(Cl)cc(C#N)c1 + Cl (hydrogen chloride) | chlorination of the aromatic ring | -117.6 | -115.0 |
| CC(=O)NCC=Cc1cccc(C#N)c1 + Br (hydrogen bromide) -> CC(=O)NCC(Br)Cc1cccc(C#N)c1 | addition of hydrogen bromide to the C=C bond | -72.1 | -23.8 |
| CC(=O)NCC=Cc1cccc(C#N)c1 + Cl (hydrogen chloride) -> CC(=O)NCCC(Cl)c1cccc(C#N)c1 | addition of hydrogen chloride to the C=C bond | -53.1 | -4.7 |
| CC(=O)NCC=Cc1cccc(C#N)c1 + O (water) -> CC(=O)NCC=Cc1cccc(C(N)=O)c1 | addition of water to the C≡N bond | -88.3 | -32.0 |
| CC(=O)NCC=Cc1cccc(C(=O)O)c1 + O (water) -> CC(=O)O (acetic acid) + NCC=Cc1cccc(C(=O)O)c1 | hydrolysis of the C(=O)-N bond | 22.7 | 15.7 |
| CC(=O)NCC=Cc1cccc(C(=O)O)c1 + C (methane) -> CC (ethane) + O=CNCC=Cc1cccc(C(=O)O)c1 | exchange of groups with methane | 36.6 | 35.1 |
| CC(=O)NCC=Cc1cccc(C(=O)O)c1 + Br (hydrogen bromide) -> CC(=O)NCC(Br)Cc1cccc(C(=O)O)c1 | addition of hydrogen bromide to the C=C bond | -67.9 | -18.6 |
| CC(=O)NCC=Cc1cccc(C(=O)O)c1 + O (water) -> CC(=O)NCCC(O)c1cccc(C(=O)O)c1 | addition of water to the C=C bond | -38.9 | 10.7 |
| CC(=O)NCC=Cc1cccc(C(C)=O)c1 + Cl (hydrogen chloride) -> CC(=O)NCCC(Cl)c1cccc(C(C)=O)c1 | addition of hydrogen chloride to the C=C bond | -56.6 | -9.2 |
| CC(=O)NCC=Cc1cccc(C(C)=O)c1 + O[N+](=O)[O-] (nitric acid) -> CC(=O)NCC=Cc1cc(C(C)=O)ccc1[N+](=O)[O-] + O (water) | nitration of the aromatic ring with nitric acid | -114.1 | -104.8 |
| CC(=O)NCC=Cc1cccc(C(C)=O)c1 + O (water) -> CC(=O)NCC=Cc1cccc(C(C)(O)O)c1 | hydration of the carbonyl group | -11.9 | 37.9 |
| CC(=O)NCC=Cc1cccc(C(C)=O)c1 + CN (methylamine) -> CN=C(C)c1cccc(C=CCNC(C)=O)c1 + O (water) | imine formation with methylamine | 1.4 | 6.5 |
| CC(=O)NCC=Cc1cccc(C(C)C)c1 + O (water) -> CC(=O)O (acetic acid) + CC(C)c1cccc(C=CCN)c1 | hydrolysis of the C(=O)-N bond | 23.8 | 16.6 |
| CC(=O)NCC=Cc1cccc(C(C)C)c1 + ClCl (chlorine) -> CC(=O)NCC=Cc1cc(C(C)C)ccc1Cl + Cl (hydrogen chloride) | chlorination of the aromatic ring | -122.3 | -119.5 |
| CC(=O)NCC=Cc1cccc(C(C)C)c1 + O (water) -> CC(=O)NCC(O)Cc1cccc(C(C)C)c1 | addition of water to the C=C bond | -50.8 | 2.0 |
| CC(=O)NCC=Cc1cccc(C(C)C)c1 + C=CC=C (1,3-butadiene) -> CC(=O)NCC1CC=CCC1c1cccc(C(C)C)c1 | Diels-Alder reaction with 1,3-butadiene | -166.4 | -100.4 |
| CC(=O)NCC=Cc1cccc(C2CC2)c1 + [H][H] (hydrogen) -> CC(=O)NCCCc1cccc(C2CC2)c1 | hydrogenation of the C=C bond | -114.8 | -76.1 |
| CC(=O)NCC=Cc1cccc(C2CC2)c1 + O[N+](=O)[O-] (nitric acid) -> CC(=O)NCC=Cc1cc(C2CC2)cc([N+](=O)[O-])c1 + O (water) | nitration of the aromatic ring with nitric acid | -131.0 | -124.2 |
| CC(=O)NCC=Cc1cccc(C2CC2)c1 + [H][H] (hydrogen) -> CC(=O)NCC=Cc1cccc(C(C)C)c1 | opening of the three-membered ring with hydrogen | -153.3 | -120.0 |
| CC(=O)NCC=Cc1cccc(C2CC2)c1 + Br (hydrogen bromide) -> CC(=O)NCCC(Br)c1cccc(C2CC2)c1 | addition of hydrogen bromide to the C=C bond | -69.4 | -18.1 |
| CC(=O)NCC=Cc1cccc(Cl)c1 + ClCl (chlorine) -> CC(=O)NCC=Cc1ccc(Cl)c(Cl)c1 + Cl (hydrogen chloride) | chlorination of the aromatic ring | -114.2 | -111.6 |
| CC(=O)NCC=Cc1cccc(Cl)c1 + Br (hydrogen bromide) -> CC(=O)NCCC(Br)c1cccc(Cl)c1 | addition of hydrogen bromide to the C=C bond | -66.3 | -16.7 |
| CC(=O)NCC=Cc1cccc(Cl)c1 + O[N+](=O)[O-] (nitric acid) -> CC(=O)NCC=Cc1cc(Cl)cc([N+](=O)[O-])c1 + O (water) | nitration of the aromatic ring with nitric acid | -121.9 | -115.5 |
| CC(=O)NCC=Cc1cccc(Cl)c1 + BrBr (bromine) -> CC(=O)NCC(Br)C(Br)c1cccc(Cl)c1 | addition of bromine to the C=C bond | -112.5 | -61.0 |